A distorted molecule: calculated forces (kJ/mol/nm, ±9) and positions (nm); atoms in the order of the SMILES, hydrogens last

**C=C(CO/C=C\CCO)Oc1ccccc1**

Energy above the relaxed shape: 37.3 kJ/mol

atom Fx Fy Fz x y z
C1 -3708 -4947 -1561 0.0621 0.2205 -0.1278
C2 -14 -83 -101 -0.0290 0.1769 -0.0407
C3 11 4 -24 -0.0491 0.2355 0.0953
O4 11 1 3 -0.0018 0.1461 0.1960
C5 2 -26 16 -0.0927 0.0520 0.2374
C6 -12 13 -13 -0.0603 -0.0651 0.2922
C7 -2 -14 3 0.0736 -0.1284 0.3162
C8 4 12 -6 0.1969 -0.0524 0.2704
O9 -19 25 -8 0.2027 -0.0363 0.1297
O10 -13 -20 6 -0.1139 0.0715 -0.0593
C11 -25 30 16 -0.0878 -0.0126 -0.1666
C12 17 -18 1 0.0134 -0.1070 -0.1564
C13 -1 5 -11 0.0345 -0.1937 -0.2630
C14 -4 -12 6 -0.0445 -0.1856 -0.3774
C15 8 6 -8 -0.1456 -0.0906 -0.3853
C16 -24 11 4 -0.1676 -0.0029 -0.2795
H17 3789 5091 1648 0.1169 0.2941 -0.1040
H18 -58 -61 3 0.0761 0.1743 -0.2243
H19 6 10 4 0.0088 0.3268 0.1052
H20 -10 4 3 -0.1548 0.2573 0.1123
H21 0 1 -3 -0.1963 0.0808 0.2245
H22 3 2 1 -0.1459 -0.1239 0.3229
H23 -1 5 4 0.0741 -0.2263 0.2675
H24 1 4 -3 0.0840 -0.1481 0.4234
H25 -1 -5 -2 0.2026 0.0446 0.3202
H26 -1 -3 8 0.2854 -0.1095 0.2982
H27 24 -22 9 0.1443 0.0376 0.1098
H28 0 -1 3 0.0739 -0.1119 -0.0668
H29 1 -1 4 0.1129 -0.2678 -0.2565
H30 4 2 3 -0.0276 -0.2536 -0.4597
H31 -5 -1 -3 -0.2074 -0.0843 -0.4737
H32 16 -12 1 -0.2455 0.0718 -0.2832